One bond to hydrogen stretched or pressed: calculated positions (Å) and forces (eV/Å, ±0.009); atoms in the order of the SMILES, hydrogens last

molecule                         bond    relaxed length (Å)  length (Å)  force on H, away from its neighbour (eV/Å)  energy above the relaxed shape (eV)
CS(=O)(=O)[C@@H](Br)CCOc1ccccc1  C8–H22  1.093               1.202       -2.559                                      0.155
COC(=O)[C@@H](C=O)/C=C\C(C)C     C1–H13  1.082               0.953       6.601                                       0.377

CS(=O)(=O)[C@@H](Br)CCOc1ccccc1

28
positions, forces
C 2.266 -4.113 0.370 -0.002 -0.033 -0.004
S 2.690 -2.616 -0.459 -0.003 0.020 0.059
O 4.029 -2.256 -0.110 0.002 -0.001 -0.002
O 2.313 -2.748 -1.836 -0.007 -0.001 -0.050
C 1.566 -1.381 0.212 0.015 -0.009 0.017
Br 1.707 -1.310 2.144 0.002 -0.019 -0.010
C 1.883 -0.041 -0.427 -0.013 0.017 0.111
C 0.880 1.026 -0.051 -0.064 0.305 2.209
O -0.395 0.555 -0.451 0.117 0.068 0.103
C -1.467 1.363 -0.207 0.013 0.040 0.006
C -2.701 0.871 -0.632 0.004 0.007 0.016
C -3.848 1.620 -0.429 -0.029 -0.012 -0.012
C -3.779 2.863 0.196 -0.029 0.004 -0.008
C -2.549 3.345 0.614 0.006 0.025 0.023
C -1.384 2.604 0.418 -0.001 -0.038 -0.028
H 1.208 -4.314 0.226 0.009 0.007 -0.001
H 2.864 -4.879 -0.119 -0.007 0.016 0.004
H 2.522 -4.036 1.421 0.001 0.002 -0.002
H 0.554 -1.704 -0.017 -0.001 -0.003 0.002
H 1.871 -0.184 -1.509 -0.019 0.012 0.000
H 2.885 0.273 -0.134 0.002 0.006 -0.006
H 0.895 1.230 1.133 -0.009 -0.424 -2.524
H 1.120 1.956 -0.570 -0.011 0.033 0.102
H -2.735 -0.093 -1.118 -0.003 -0.014 -0.009
H -4.801 1.233 -0.763 0.015 0.003 0.005
H -4.675 3.446 0.352 0.008 -0.006 0.000
H -2.482 4.308 1.100 0.003 -0.005 -0.003
H -0.438 3.000 0.752 0.004 0.002 0.000

COC(=O)[C@@H](C=O)/C=C\C(C)C

26
positions, forces
C -3.022 1.822 -2.813 -1.224 -5.692 2.534
O -1.981 1.610 -1.847 0.007 -0.051 0.038
C -2.051 0.439 -1.208 -0.021 -0.020 -0.006
O -2.902 -0.391 -1.406 0.019 0.010 0.013
C -0.961 0.297 -0.175 -0.005 0.008 0.017
C -1.602 0.330 1.207 0.011 -0.018 -0.041
O -1.185 1.009 2.110 0.009 0.021 0.026
C -0.281 -1.047 -0.307 0.011 -0.004 -0.005
C 0.926 -1.326 0.191 0.000 -0.011 -0.005
C 1.830 -0.406 0.954 -0.005 -0.020 -0.012
C 3.183 -0.298 0.253 0.019 -0.031 0.017
C 2.002 -0.920 2.383 0.034 0.011 -0.001
H -2.842 2.674 -3.200 1.268 5.905 -2.665
H -3.991 1.816 -2.324 -0.024 -0.093 0.021
H -2.997 1.040 -3.568 -0.033 -0.059 0.058
H -0.263 1.126 -0.244 -0.001 -0.005 0.005
H -2.457 -0.353 1.337 -0.011 -0.006 0.004
H -0.857 -1.817 -0.805 0.004 0.006 0.004
H 1.306 -2.334 0.044 -0.005 0.012 0.001
H 1.380 0.586 1.007 -0.005 0.014 0.006
H 3.657 -1.280 0.185 -0.014 0.026 0.004
H 3.851 0.359 0.811 -0.004 -0.005 -0.010
H 3.077 0.095 -0.757 -0.001 0.007 -0.008
H 1.048 -0.958 2.904 -0.021 -0.001 0.007
H 2.432 -1.924 2.378 -0.005 0.003 0.001
H 2.673 -0.269 2.943 -0.003 -0.007 -0.003